Enthalpies of isomers of C9H9N3OS2, computed (isolated molecules, 298.15 K, machine-learned potential, ±3 kJ/mol)

isomer	relative enthalpy (kJ/mol)
NC(=O)c1cc(CCc2ccns2)ns1	0
Sc1ccccc1CCOc1nnsn1	133